Reaction enthalpies from bond strengths (calculated, gas phase, 298.15 K, bond dissociation enthalpies in kcal/mol, ±0.5 kcal/mol)

C=Cc1ccno1 + C → C=C(C)c1ccno1 + [H][H]; broken C-H in C=Cc1ccno1 105.8, C-H in C 104.7; formed C-C in C=C(C)c1ccno1 97.3, H-H in [H][H] 104.1; ΔH 210.5 - 201.4 = 9.1 kcal/mol

Sc1nccc(Br)n1 + C → CSc1nccc(Br)n1 + [H][H]; broken S-H in Sc1nccc(Br)n1 89.8, C-H in C 104.7; formed S-C in CSc1nccc(Br)n1 77.9, H-H in [H][H] 104.1; ΔH 194.5 - 182.0 = 12.5 kcal/mol

FCC=COCCCl + OO → OC=COCCCl + OCF; broken C-C in FCC=COCCCl 104.1, O-O in OO 50.1; formed C-O in OC=COCCCl 109.0, C-O in OCF 103.1; ΔH 154.2 - 212.1 = -57.9 kcal/mol

OCCCC=NO + C → CCCO + CC=NO; broken C-C in OCCCC=NO 77.3, C-H in C 104.7; formed C-C in CCCO 89.7, C-H in CC=NO 87.8; ΔH 182.0 - 177.5 = 4.5 kcal/mol